**Computed reaction enthalpies from bond strengths (isolated molecules, 298.15 K, bond dissociation enthalpies in kJ/mol, from a machine-learned potential, ±1.9 kJ/mol)**

CCC#CCNC(C)=O + CCl -> C + CC(=O)NCC#CC(C)Cl
Broken: H-C in CCC#CCNC(C)=O 371.1, C-Cl in CCl 349.7
Formed: H-C in C 438.0, C-Cl in CC(=O)NCC#CC(C)Cl 296.9
ΔH = 720.8 - 734.9 = -14.1 kJ/mol

[N-]=[N+]=NCCF + [H][H] -> CF + CN=[N+]=[N-]
Broken: C-C in [N-]=[N+]=NCCF 347.6, H-H in [H][H] 435.4
Formed: C-H in CF 422.7, C-H in CN=[N+]=[N-] 384.4
ΔH = 783.0 - 807.1 = -24.1 kJ/mol

NC(O)CC=O + BrBr -> NC(O)Br + O=CCBr
Broken: C-C in NC(O)CC=O 342.7, Br-Br in BrBr 192.5
Formed: C-Br in NC(O)Br 293.3, C-Br in O=CCBr 256.4
ΔH = 535.2 - 549.7 = -14.5 kJ/mol